**Deprotonation enthalpies of C=C(C=CS)CCl (computed, gas phase, 298.15 K, ±0.019 eV)**

{"ion_formed": "C=C(C=C[S-])CCl", "atom": "S", "deprotonation_enthalpy_ev": 14.505}